Computed isomers (isolated molecules, 298.15 K)

**C17H31N3O2S (±0.3 kcal/mol)**

{"isomer": "C[C@H](/N=N\\[C@@H]1OCS[C@@H]2CCCC[C@H]21)O[C@@H]1NCCCC[C@H]1C", "relative_enthalpy_kcal_per_mol": 7.7}
{"isomer": "C[C@H]1CCCCN[C@H]1O[C@H](C)/N=N/[C@H]1OCS[C@H]2CCCC[C@@H]12", "relative_enthalpy_kcal_per_mol": 0.0}

**C8H12O (±0.4 kcal/mol)**

{"isomer": "C=CCOC(C=C)C=C", "relative_enthalpy_kcal_per_mol": 13.2}
{"isomer": "C#C[C@H]1CC[C@@H](CO)C1", "relative_enthalpy_kcal_per_mol": 0.0}

**C6H10BNO2 (±0.2 kcal/mol)**

{"isomer": "N[C@@H]1C=C[C@@H](B(O)O)C=C1", "relative_enthalpy_kcal_per_mol": 4.0}
{"isomer": "N[C@@H]1C=C[C@H](B(O)O)C=C1", "relative_enthalpy_kcal_per_mol": 0.0}

**C11H14BrN (±0.2 kcal/mol)**

{"isomer": "CN(C)C/C=C\\c1cccc(Br)c1", "relative_enthalpy_kcal_per_mol": 1.4}
{"isomer": "CN(C)C/C=C/c1cccc(Br)c1", "relative_enthalpy_kcal_per_mol": 0.0}

**C16H13N3O3S2 (±0.3 kcal/mol)**

{"isomer": "COc1cnccc1/C=C/c1csc(S(=O)(=O)c2ccnnc2)c1", "relative_enthalpy_kcal_per_mol": 0.5}
{"isomer": "COc1cnccc1/C=C\\c1csc(S(=O)(=O)c2ccnnc2)c1", "relative_enthalpy_kcal_per_mol": 0.0}

**C11H22BrN2O2P (±0.7 kcal/mol)**

{"isomer": "CO[C@H]1NCC[C@H]2[C@H](Br)OCCN[C@]21P(C)C", "relative_enthalpy_kcal_per_mol": 0.0}
{"isomer": "CP(C)[C@H]1CCC[C@@H]([C@](C)(Br)C[N+](=O)[O-])CN1", "relative_enthalpy_kcal_per_mol": 35.5}

**C7H11NO3S (±0.2 kcal/mol)**

{"isomer": "CS[C@H]1C[C@H]([N+](=O)[O-])CCC1=O", "relative_enthalpy_kcal_per_mol": 0.0}
{"isomer": "CS[C@H]1C[C@@H]([N+](=O)[O-])CCC1=O", "relative_enthalpy_kcal_per_mol": 1.3}

**C17H23N3OS (±0.3 kcal/mol)**

{"isomer": "CO[C@H]1CC[C@@H](N(C)c2cc3ccccc3c(CN)n2)SC1", "relative_enthalpy_kcal_per_mol": 2.7}
{"isomer": "CO[C@H]1CC[C@H](N(C)c2cc3ccccc3c(CN)n2)SC1", "relative_enthalpy_kcal_per_mol": 0.0}